## Bond strengths, computed (gas phase, 298.15 K, from a machine-learned potential, ±0.02 eV)

### C#CCCC#CBr

bond: radicals formed; bond dissociation enthalpy (eV)
- C-C: C#C[CH2] + [CH2]C#CBr; 2.910
- C-H: C#CC[CH]C#CBr + [H] (hydrogen atom); 3.897
- C-H: C#C[CH]CC#CBr + [H] (hydrogen atom); 3.916
- C-Br: [C]#CCCC#C + [Br] (bromine atom); 4.148
- C-C: C#CC[CH2] + [C]#CBr; 5.408
- C-C: [C]#C + [CH2]CC#CBr; 5.449
- C-H: [C]#CCCC#CBr + [H] (hydrogen atom); 5.786

### CN(C)C1CCC(C(F)F)C1

- C-N: C[N]C + FC(F)C1C[CH]CC1; 3.333
- C-N: [CH3] (methyl radical) + C[N]C1CCC(C(F)F)C1; 3.347
- C-H: CN(C)[C]1CCC(C(F)F)C1 + [H] (hydrogen atom); 3.903
- C-C: CN(C)C1C[CH]CC1 + F[CH]F; 4.029
- C-H: [CH2]N(C)C1CCC(C(F)F)C1 + [H] (hydrogen atom); 4.034
- C-H: CN(C)C1C[CH]C(C(F)F)C1 + [H] (hydrogen atom); 4.192
- C-H: CN(C)C1CC[C](C(F)F)C1 + [H] (hydrogen atom); 4.199
- C-H: CN(C)C1[CH]C(C(F)F)CC1 + [H] (hydrogen atom); 4.263
- C-H: CN(C)C1[CH]CC(C(F)F)C1 + [H] (hydrogen atom); 4.275
- C-H: CN(C)C1CCC([C](F)F)C1 + [H] (hydrogen atom); 4.391
- C-F: CN(C)C1CCC([CH]F)C1 + [F] (fluorine atom); 5.284

### CN(C)C(=O)CB(O)O

- C-C: CN(C)[C]=O + [CH2]B(O)O; 3.792
- C-N: [CH3] (methyl radical) + C[N]C(=O)CB(O)O; 3.907
- C-H: [CH2]N(C)C(=O)CB(O)O + [H] (hydrogen atom); 4.001
- C-N: C[N]C + O=[C]CB(O)O; 4.055
- C-H: CN(C)C(=O)[CH]B(O)O + [H] (hydrogen atom); 4.084
- C-B: [CH2]C(=O)N(C)C + O[B]O; 4.658
- O-H: CN(C)C(=O)CB([O])O + [H] (hydrogen atom); 5.060
- B-O: CN(C)C(=O)C[B]O + [OH] (hydroxyl radical); 6.534

### CC#CC=CC=CBr

- C-Br: [CH]=CC=CC#CC + [Br] (bromine atom); 3.530
- C-H: [CH2]C#CC=CC=CBr + [H] (hydrogen atom); 3.735
- C-H: CC#CC=C[C]=CBr + [H] (hydrogen atom); 4.282
- C-H: CC#C[C]=CC=CBr + [H] (hydrogen atom); 4.414
- C-H: CC#CC=[C]C=CBr + [H] (hydrogen atom); 4.531
- C-H: CC#CC=CC=[C]Br + [H] (hydrogen atom); 4.736
- C-C: [CH]=CC#CC + [CH]=CBr; 5.153
- C-C: [CH3] (methyl radical) + [C]#CC=CC=CBr; 5.274
- C-C: [C]#CC + [CH]=CC=CBr; 6.059